# Proton affinities of CCOC1CCC2CCNC2C1 (calculated, gas phase, 298.15 K, ±2 kJ/mol)

| ion formed | atom | proton affinity (kJ/mol) |
| --- | --- | --- |
| CCOC1CCC2CC[NH2+]C2C1 | N | 983.6 |